## Calculated conformers of CS/C=C/C(=O)OCO (gas phase, atoms numbered as in the SMILES, hydrogens last, ±0.1 kcal/mol)

conformer,shape,energy above the lowest (kcal/mol)
1,C1-S2-C3-C4 -179°; C3-C4-C5-O6 0°; C4-C5-O7-C8 178°; C5-O7-C8-O9 68°; O7-C8-O9-H17 -73°; hydrogen bond O9-H···O6 2.19 Å,0.00
2,C1-S2-C3-C4 -177°; C3-C4-C5-O6 -178°; C4-C5-O7-C8 179°; C5-O7-C8-O9 68°; O7-C8-O9-H17 -73°; hydrogen bond O9-H···O6 2.20 Å,0.63
3,C1-S2-C3-C4 -180°; C3-C4-C5-O6 0°; C4-C5-O7-C8 -180°; C5-O7-C8-O9 -180°; O7-C8-O9-H17 -68°,3.81
4,C1-S2-C3-C4 178°; C3-C4-C5-O6 176°; C4-C5-O7-C8 179°; C5-O7-C8-O9 178°; O7-C8-O9-H17 -71°,4.53

17
CS/C=C/C(=O)OCO conformer 1, 0.00 kcal/mol
C 1.8906 3.4462 -0.4998
S 1.2959 2.2012 -1.6592
C 0.6409 1.0458 -0.5536
C 0.0688 -0.1101 -0.9194
C -0.4504 -1.0044 0.1200
O -0.4113 -0.7970 1.3158
O -0.9956 -2.1123 -0.4105
C -1.4847 -3.0416 0.5719
O -2.5758 -2.5537 1.2610
H 2.6558 3.0308 0.1497
H 1.0688 3.8480 0.0860
H 2.3244 4.2419 -1.0994
H 0.7021 1.2837 0.5024
H -0.0317 -0.4179 -1.9496
H -1.8035 -3.9034 -0.0011
H -0.6548 -3.2855 1.2343
H -2.2396 -1.8716 1.8515

17
CS/C=C/C(=O)OCO conformer 2, 0.63 kcal/mol
C 0.5942 -3.5570 -0.7948
S 0.2401 -2.8772 0.8361
C 0.0381 -1.2073 0.4271
C -0.1921 -0.2420 1.3297
C -0.3569 1.1635 0.9538
O -0.5282 2.0565 1.7574
O -0.2928 1.3844 -0.3736
C -0.4797 2.7626 -0.7353
O 0.5702 3.5602 -0.3292
H 0.7445 -4.6244 -0.6581
H -0.2443 -3.3985 -1.4671
H 1.5003 -3.1191 -1.2037
H 0.1044 -0.9569 -0.6240
H -0.2560 -0.4425 2.3893
H -0.5020 2.7601 -1.8181
H -1.4305 3.0884 -0.3158
H 0.4906 3.6491 0.6262

17
CS/C=C/C(=O)OCO conformer 3, 3.81 kcal/mol
C 3.1855 0.8122 2.4121
S 1.3943 0.8703 2.5995
C 0.9095 0.3672 1.0174
C -0.3646 0.2438 0.6211
C -0.6403 -0.1877 -0.7562
O 0.1884 -0.4474 -1.5985
O -1.9655 -0.2615 -0.9839
C -2.3152 -0.6847 -2.3124
O -3.6919 -0.7067 -2.4030
H 3.6057 1.1187 3.3663
H 3.5148 -0.1977 2.1848
H 3.5124 1.5028 1.6398
H 1.6982 0.1401 0.3088
H -1.2052 0.4537 1.2661
H -1.9453 0.0423 -3.0283
H -1.8547 -1.6557 -2.4913
H -4.0262 -1.4096 -1.8421

17
CS/C=C/C(=O)OCO conformer 4, 4.53 kcal/mol
C -0.2844 -2.3091 -2.7475
S -0.8905 -0.6133 -2.8073
C -0.4260 -0.0731 -1.2276
C -0.6218 1.1762 -0.7820
C -0.2043 1.6176 0.5536
O -0.3098 2.7558 0.9489
O 0.3196 0.6291 1.3065
C 0.7547 1.0479 2.6101
O 1.2285 -0.0652 3.2759
H 0.7922 -2.3266 -2.6042
H -0.7826 -2.8677 -1.9601
H -0.5232 -2.7568 -3.7083
H 0.0495 -0.8062 -0.5882
H -1.0804 1.9429 -1.3897
H -0.0834 1.5270 3.1136
H 1.5772 1.7481 2.5034
H 0.4848 -0.6266 3.5027